**Computed bond dissociation enthalpies (gas phase, 298.15 K, ±1.8 kJ/mol)**

**N=C(O)CCC(=O)O**

| bond | radicals formed | bond dissociation enthalpy (kJ/mol) |
| --- | --- | --- |
| C-O | N=[C]CCC(=O)O + [OH] | 450 |
| C-C | N=[C]O + [CH2]CC(=O)O | 399 |
| C-C | [CH2]C(=N)O + [CH2]C(=O)O | 334 |
| C-C | [CH2]CC(=N)O + O=[C]O | 389 |
| C-O | N=C(O)CC[C]=O + [OH] | 461 |
| N-H | [N]=C(O)CCC(=O)O + [H] | 416 |
| O-H | N=C([O])CCC(=O)O + [H] | 421 |
| C-H | N=C(O)[CH]CC(=O)O + [H] | 395 |
| C-H | N=C(O)C[CH]C(=O)O + [H] | 394 |
| O-H | N=C(O)CCC([O])=O + [H] | 464 |

**N=C(O)CCCl**

| bond | radicals formed | bond dissociation enthalpy (kJ/mol) |
| --- | --- | --- |
| C-O | N=[C]CCCl + [OH] | 453 |
| C-C | N=[C]O + [CH2]CCl | 394 |
| C-C | [CH2]C(=N)O + [CH2]Cl | 341 |
| C-Cl | [CH2]CC(=N)O + [Cl] | 351 |
| N-H | [N]=C(O)CCCl + [H] | 416 |
| O-H | N=C([O])CCCl + [H] | 421 |
| C-H | N=C(O)[CH]CCl + [H] | 389 |
| C-H | N=C(O)C[CH]Cl + [H] | 411 |

**N=C(O)CCF**

| bond | radicals formed | bond dissociation enthalpy (kJ/mol) |
| --- | --- | --- |
| C-O | N=[C]CCF + [OH] | 449 |
| C-C | N=[C]O + [CH2]CF | 399 |
| C-C | [CH2]C(=N)O + [CH2]F | 355 |
| C-F | [CH2]CC(=N)O + [F] | 469 |
| N-H | [N]=C(O)CCF + [H] | 416 |
| O-H | N=C([O])CCF + [H] | 423 |
| C-H | N=C(O)[CH]CF + [H] | 398 |
| C-H | N=C(O)C[CH]F + [H] | 418 |